Geometry and vibrations, computed (isolated molecules, Å, at the energy minimum):

N#Cc1scc(N(CO)C(=O)Nc2nnns2)c1F, C8H5FN6O2S2

Vibrational wavenumbers, cm⁻¹: 26, 40, 57, 72, 80, 104, 123, 132, 143, 174, 228, 251, 259, 298, 332, 351, 371, 385, 429, 439, 449, 475, 524, 546, 574, 584, 649, 656, 664, 667, 690, 716, 736, 765, 789, 792, 887, 923, 942, 991, 1034, 1076, 1080, 1128, 1170, 1222, 1244, 1256, 1285, 1352, 1358, 1405, 1444, 1458, 1486, 1529, 1553, 1574, 1624, 1753, 2281, 3087, 3144, 3278, 3539, 3819
Zero-point energy: 385.8 kJ/mol
Entropy at 298.15 K (vibrations below 60 cm^-1 counted as 60): 559.7 J/(mol K)
Rotational constants (GHz): 0.832, 0.147, 0.130

24
N#Cc1scc(N(CO)C(=O)Nc2nnns2)c1F C8H5FN6O2S2
N -0.9229 -3.5547 4.9128
C -0.8487 -3.1739 3.8209
C -0.7622 -2.7142 2.4858
S -0.7789 -3.7680 1.1270
C -0.6390 -2.4698 0.0309
C -0.5709 -1.2551 0.6613
N -0.4399 0.0131 0.0705
C -1.2539 1.1181 0.5598
O -0.5073 2.1276 1.1846
C 0.3761 0.1713 -1.0331
O 0.8338 -0.7491 -1.6805
N 0.6223 1.4881 -1.3517
C 1.3734 1.8253 -2.4502
N 1.6470 3.0796 -2.7085
N 2.3884 3.1807 -3.8405
N 2.6683 2.0823 -4.4242
S 2.0367 0.7573 -3.5974
C -0.6292 -1.4199 2.0687
F -0.5477 -0.3828 2.9039
H -0.5830 -2.6530 -1.0269
H -2.0068 0.6955 1.2202
H -1.7461 1.5961 -0.2838
H -0.1707 1.7886 2.0191
H 0.4610 2.2171 -0.6686

C1CSCC[C@@H]2NCC[C@@H]2C1, C9H17NS

Vibrational wavenumbers, cm⁻¹: 89, 107, 145, 183, 212, 238, 249, 315, 334, 378, 446, 477, 497, 628, 648, 693, 712, 740, 791, 824, 850, 870, 882, 892, 942, 967, 995, 1021, 1032, 1042, 1083, 1098, 1109, 1123, 1159, 1169, 1182, 1203, 1234, 1246, 1250, 1271, 1297, 1316, 1323, 1337, 1339, 1356, 1360, 1377, 1399, 1409, 1422, 1465, 1468, 1478, 1483, 1488, 1499, 1510, 1533, 2994, 3013, 3018, 3025, 3026, 3045, 3047, 3049, 3053, 3064, 3069, 3078, 3095, 3097, 3103, 3107, 3536
Zero-point energy: 667.5 kJ/mol
Entropy at 298.15 K (vibrations below 60 cm^-1 counted as 60): 415.9 J/(mol K)
Rotational constants (GHz): 1.622, 0.738, 0.597

28
C1CSCC[C@@H]2NCC[C@@H]2C1 C9H17NS
C 1.7065 -1.2130 0.9753
C 1.0683 -0.7645 2.2866
S 0.8351 1.0265 2.4626
C -0.9324 1.2103 2.1101
C -1.4628 0.4945 0.8790
C -0.8245 0.8671 -0.4456
N -1.6559 0.3385 -1.5461
C -0.7730 -0.0258 -2.6706
C 0.6011 0.5126 -2.2738
C 0.6063 0.3775 -0.7488
C 0.8850 -1.0662 -0.3050
H 2.6479 -0.6716 0.8506
H 1.9697 -2.2683 1.0922
H 0.1092 -1.2553 2.4562
H 1.7184 -1.0537 3.1117
H -1.4940 0.8845 2.9858
H -1.0751 2.2873 2.0125
H -2.5287 0.7300 0.8059
H -1.4022 -0.5868 1.0233
H -0.8165 1.9606 -0.5203
H -2.1568 -0.4772 -1.2222
H -0.7348 -1.1098 -2.8048
H -1.1301 0.4113 -3.6024
H 1.4207 -0.0193 -2.7550
H 0.6765 1.5667 -2.5456
H 1.3455 1.0399 -0.3024
H 1.4460 -1.5677 -1.0977
H -0.0493 -1.6281 -0.2114

C=C(C)/C=C/C(=O)CN(C)C, C9H15NO

Vibrational wavenumbers, cm⁻¹: 32, 39, 71, 104, 138, 166, 204, 210, 258, 260, 269, 320, 381, 386, 440, 464, 486, 526, 600, 667, 717, 854, 870, 892, 918, 926, 989, 1005, 1022, 1049, 1069, 1071, 1075, 1123, 1152, 1202, 1206, 1293, 1301, 1312, 1329, 1355, 1381, 1417, 1446, 1450, 1466, 1484, 1490, 1492, 1504, 1505, 1507, 1518, 1646, 1672, 1746, 2949, 2953, 2970, 3038, 3051, 3078, 3079, 3100, 3124, 3126, 3134, 3148, 3160, 3204, 3240
Zero-point energy: 591.1 kJ/mol
Entropy at 298.15 K (vibrations below 60 cm^-1 counted as 60): 468.1 J/(mol K)
Rotational constants (GHz): 1.906, 0.517, 0.447

26
C=C(C)/C=C/C(=O)CN(C)C C9H15NO
C -2.1054 0.0359 3.7203
C -1.5089 0.4549 2.5932
C -1.8245 1.7830 1.9729
C -0.5234 -0.4044 1.9516
C 0.1428 -0.1063 0.8237
C 1.1311 -1.0553 0.2630
O 1.4160 -2.1072 0.8024
C 1.8249 -0.6352 -1.0218
N 0.9161 -0.0290 -1.9759
C -0.0224 -1.0187 -2.4800
C 1.6555 0.5692 -3.0729
H -2.8405 0.6440 4.2282
H -1.8636 -0.9256 4.1514
H -0.9320 2.4072 1.9171
H -2.1947 1.6580 0.9548
H -2.5786 2.3096 2.5526
H -0.3137 -1.3583 2.4235
H -0.0201 0.8137 0.2806
H 2.3469 -1.5154 -1.4232
H 2.5806 0.1062 -0.7460
H -0.7236 -0.5406 -3.1613
H -0.5877 -1.4514 -1.6555
H 0.4859 -1.8350 -3.0148
H 2.3258 1.3362 -2.6888
H 0.9600 1.0351 -3.7689
H 2.2534 -0.1707 -3.6262